**Reaction enthalpies from bond strengths (calculated, gas phase, 298.15 K, bond dissociation enthalpies in kJ/mol, ±2 kJ/mol)**

NC(Cl)C(=O)OCS + N (ammonia) → NC(N)Cl + O=COCS; broken C-C in NC(Cl)C(=O)OCS 365, N-H in N (ammonia) 449; formed C-N in NC(N)Cl 365, C-H in O=COCS 417; ΔH 814 - 782 = 32 kJ/mol